Calculated positions (Å), a relaxed molecule. Atoms in no particular order

{"atoms": ["C", "C", "C", "C", "O", "C", "H", "H", "H", "H", "C", "C", "H", "F", "H", "H", "C", "H", "O", "F"],
 "positions": [[0.15, -1.233, -0.162], [0.43, 2.231, 0.664], [-1.988, -0.393, 0.453], [1.17, -1.375, -1.258], [-2.832, 0.307, 0.916], [-0.71, 0.024, -0.28], [-1.003, 0.159, -1.327], [-1.182, -2.64, -1.158], [-0.615, -3.205, 0.43], [0.684, -1.213, 0.789], [-0.906, -2.334, -0.149], [1.045, 3.441, 1.199], [1.12, 4.207, 0.43], [1.828, -2.556, -1.115], [0.449, 3.836, 2.019], [1.905, -0.572, -1.269], [-0.103, 1.241, 0.23], [2.045, 3.23, 1.572], [-2.05, -1.747, 0.488], [0.563, -1.404, -2.474]]}

SMILES: CC#C[C@@H]1C(=O)OC[C@H]1C(F)F